Enthalpies of isomers (computed, gas phase, 298.15 K)

C9H15FN4O5P2S (±0.3 kcal/mol):

{"isomer": "CO[C@H](/C=N\\OP(C)C)[P@@](CF)c1nc(OC[N+](=O)[O-])ns1", "relative_enthalpy_kcal_per_mol": 0.5}
{"isomer": "CO[C@H](/C=N/OP(C)C)[P@](CF)c1nc(OC[N+](=O)[O-])ns1", "relative_enthalpy_kcal_per_mol": 0.0}
{"isomer": "CO[C@H](/C=N\\OP(C)C)[P@](CF)c1nc(OC[N+](=O)[O-])ns1", "relative_enthalpy_kcal_per_mol": 0.4}
{"isomer": "CO[C@H](/C=N/OP(C)C)[P@@](CF)c1nc(OC[N+](=O)[O-])ns1", "relative_enthalpy_kcal_per_mol": 1.2}

C12H15ClN2O (±0.3 kcal/mol):

{"isomer": "O=C(Nc1ccccc1)N[C@H]1CC[C@@H](Cl)C1", "relative_enthalpy_kcal_per_mol": 0.0}
{"isomer": "O=C(Nc1ccccc1)N[C@H]1CC[C@H](Cl)C1", "relative_enthalpy_kcal_per_mol": 0.5}

C8H12O (±0.19 kcal/mol):

{"isomer": "C1C[C@H]2[C@H]1CC[C@H]1O[C@@H]21", "relative_enthalpy_kcal_per_mol": 8.9}
{"isomer": "C1C[C@H]2[C@H]1CC[C@@H]1O[C@H]21", "relative_enthalpy_kcal_per_mol": 10.4}
{"isomer": "C1C[C@H]2[C@@H]1CC[C@H]1O[C@@H]21", "relative_enthalpy_kcal_per_mol": 0.0}

C13H17F3N2O (±0.8 kcal/mol):

{"isomer": "C[C@H](c1nccc(OC(F)(F)F)n1)C1CCCCC1", "relative_enthalpy_kcal_per_mol": 0.0}
{"isomer": "CN(c1ccccc1CN)[C@@H]1C[C@H](OC(F)(F)F)C1", "relative_enthalpy_kcal_per_mol": 36.9}
{"isomer": "C=Cc1cn([C@H](C[C@H](CO)C(F)(F)F)C2CC2)cn1", "relative_enthalpy_kcal_per_mol": 43.0}